Computed tautomeric equilibria (isolated molecules, 298.15 K, ±1.4 to 3 kJ/mol)

tautomer A	tautomer B	ΔH (A to B) (kJ/mol)	ΔG (A to B) (kJ/mol)
CP(C)CC(O)=CCO	CP(C)CC(=O)CCO	-47	-49
CP(C)C=C(O)CCO	CP(C)CC(=O)CCO	-36	-37
OC(O)=CC=Cc1cccc(C2CC2)c1	O=C(O)CC=Cc1cccc(C2CC2)c1	-82	-81
OCC=C(O)Cc1ccc(Cl)cc1	O=C(CCO)Cc1ccc(Cl)cc1	-40	-41
OCCC(O)=Cc1ccc(Cl)cc1	O=C(CCO)Cc1ccc(Cl)cc1	-36	-36
NCC1C=C(O)N(F)CC1	NCC1CCN(F)C(=O)C1	-62	-62
N#CC1=C(O)OC(CN)C1	N#CC1CC(CN)OC1=O	-65	-64
OC=COC(O)=C(O)c1ccccc1	O=CCOC(=O)C(O)c1ccccc1	-119	-120
O=C(c1ccccc1)C(O)OC=CO	O=CCOC(=O)C(O)c1ccccc1	-84	-84
O=CCOC(O)=C(O)c1ccccc1	O=CCOC(=O)C(O)c1ccccc1	-96	-95
O=CCOC(O)C(=O)c1ccccc1	O=CCOC(=O)C(O)c1ccccc1	-39	-41
N=C(CCO)NO	NC(CCO)=NO	-43	-44
NC(CCO)N=O	NC(CCO)=NO	-100	-100
NCc1cccc(C(O)=NCC(F)(F)F)c1	NCc1cccc(C(=O)NCC(F)(F)F)c1	-60	-60
C=C(O)OBCCC	CCCBOC(C)=O	-92	-96
C=CCC(N=O)OC	C=CCC(=NO)OC	-90	-88
C=C(O)OCN=C(O)OCc1ccccc1	CC(=O)OCNC(=O)OCc1ccccc1	-193	-198
CC(=O)OCN=C(O)OCc1ccccc1	CC(=O)OCNC(=O)OCc1ccccc1	-76	-80
C=C(O)OCNC(=O)OCc1ccccc1	CC(=O)OCNC(=O)OCc1ccccc1	-113	-116
C=C(O)Oc1ccc(-c2ccccc2)nc1	CC(=O)Oc1ccc(-c2ccccc2)nc1	-103	-105